Tautomers, computed (isolated molecules, 298.15 K, ±2 kJ/mol)

| tautomer A | tautomer B | ΔH (A to B) (kJ/mol) | ΔG (A to B) (kJ/mol) | B at equilibrium (%) |
| --- | --- | --- | --- | --- |
| CN(C)CCc1nc(CN)ccc1F | CN(C)CC=C1NC(CN)=CC=C1F | 66 | 66 | <1 |
| C#CC1CC(C(C)(C)C)C(=O)O1 | C#CC1CC(C(C)(C)C)=C(O)O1 | 103 | 101 | <1 |